## Electron affinities of radicals, calculated (gas phase, 298.15 K, from a machine-learned potential, ±0.03 eV)

radical: anion; electron affinity (eV)
CCOC1C[N]c2c(CC(F)c3cnncn3)coc2CC1Br: CCOC1C[N-]c2c(CC(F)c3cnncn3)coc2CC1Br; 1.964
N#C[CH]NC(=S)Nc1ccc([N+](=O)[O-])cc1: N#C[CH-]NC(=S)Nc1ccc([N+](=O)[O-])cc1; 2.766
N#CC[N]C(=S)Nc1ccc([N+](=O)[O-])cc1: N#CC[N-]C(=S)Nc1ccc([N+](=O)[O-])cc1; 4.154
N#CCNC(=S)[N]c1ccc([N+](=O)[O-])cc1: N#CCNC(=S)[N-]c1ccc([N+](=O)[O-])cc1; 3.777
N#Cc1ccc(O[O])cc1: N#Cc1ccc(O[O-])cc1; 2.621
COP(OC)OCc1ccc([NH])cc1: COP(OC)OCc1ccc([NH-])cc1; 1.950
[CH2]C(=O)c1ccc2nc(C3CC3)[nH]c2c1: [CH2-]C(=O)c1ccc2nc(C3CC3)[nH]c2c1; 2.060
CC(=O)c1ccc2c(c1)[N]C(C1CC1)=N2: CC(=O)c1ccc2nc(C3CC3)[n-]c2c1; 3.406
CC(C)(C)CC=C[CH]S(C)(=O)=O: CC(C)(C)CC=C[CH-]S(C)(=O)=O; 2.083
[CH2]S(=O)(=O)CC=CCC(C)(C)C: [CH2-]S(=O)(=O)CC=CCC(C)(C)C; 2.344